Enthalpies of isomers, computed (isolated molecules, 298.15 K)

C8H11N3O (±0.01 eV):

| isomer | enthalpy above the lowest of these (eV) |
| --- | --- |
| C=C[C@H](C#N)N/C=C/NC(C)=O | 0.082 |
| C=C[C@H](C#N)N/C=C\NC(C)=O | 0.000 |

C5H9Br2N (±0.016 eV):

| isomer | enthalpy above the lowest of these (eV) |
| --- | --- |
| BrC1CCN(Br)CC1 | 1.069 |
| Br[C@H]1CCC[C@@H](Br)N1 | 0.000 |

C9H9FO2 (±0.02 eV):

| isomer | enthalpy above the lowest of these (eV) |
| --- | --- |
| Fc1ccc([C@H]2COCO2)cc1 | 1.487 |
| O=C(O)Cc1ccc(CF)cc1 | 0.172 |
| O=C(O)CCc1cccc(F)c1 | 0.000 |

C9H11NOS2 (±0.01 eV):

| isomer | enthalpy above the lowest of these (eV) |
| --- | --- |
| C#C[C@H]1C[C@@H]2CN(C=O)CS[C@H]2S1 | 0.078 |
| C#C[C@H]1C[C@H]2CN(C=O)CS[C@@H]2S1 | 0.076 |
| C#C[C@H]1C[C@H]2CN(C=O)CS[C@H]2S1 | 0.025 |
| C#C[C@H]1C[C@@H]2CN(C=O)CS[C@@H]2S1 | 0.000 |

C7H13BO3S (±0.01 eV):

| isomer | enthalpy above the lowest of these (eV) |
| --- | --- |
| C[C@]1(B(O)O)C[C@H]2CCO[C@@H]2S1 | 0.621 |
| C[C@]1(B(O)O)C[C@@H]2CCO[C@@H]2S1 | 0.059 |
| C[C@]1(B(O)O)C[C@H]2CCO[C@H]2S1 | 0.000 |

C7H7NO (±0.008 eV):

| isomer | enthalpy above the lowest of these (eV) |
| --- | --- |
| N#C[C@H]1C=C([C@@H]2CO2)C1 | 0.039 |
| N#C[C@H]1C=C([C@H]2CO2)C1 | 0.000 |

C10H13NOS (±0.01 eV):

| isomer | enthalpy above the lowest of these (eV) |
| --- | --- |
| CN(/C=C/Oc1ccccc1)CS | 0.030 |
| CN(/C=C\Oc1ccccc1)CS | 0.000 |

C16H17N (±0.03 eV):

| isomer | enthalpy above the lowest of these (eV) |
| --- | --- |
| N#Cc1ccc([C@H]2C=CCC[C@@H]2C2CC2)cc1 | 0.387 |
| N#Cc1ccc(C2=CCC[C@H]2C2CCC2)cc1 | 0.362 |
| C=CC[C@H]1C=CCC[C@@H]1c1ccc(C#N)cc1 | 0.143 |
| C=C(C)[C@H]1C=CCC[C@@H]1c1ccc(C#N)cc1 | 0.039 |
| CC(C)[C@@H]1C=C[C@H](c2ccc(C#N)cc2)C=C1 | 0.000 |